Computed forces (±0.009 eV/Å), one bond to hydrogen stretched or pressed. Atoms in the order of the SMILES, hydrogens last

| molecule | bond | relaxed length (Å) | length (Å) | force on H, away from its neighbour (eV/Å) | energy above the relaxed shape (eV) |
| --- | --- | --- | --- | --- | --- |
| CN(C)C1C=CCC=C1 | C6–H18 | 1.084 | 0.998 | 3.785 | 0.149 |